Computed conformers (isolated molecules, atoms numbered as in the SMILES, hydrogens last, from a machine-learned potential, ±0.1 kcal/mol)

CP(C)[C@H](O)Cc1ccccc1Cl

| conformer | shape | energy above the lowest (kcal/mol) |
| --- | --- | --- |
| 1 | C1-P2-C4-O5 49°; P2-C4-O5-H21 177°; P2-C4-C6-C7 -176°; C4-C6-C7-C8 -96° | 0.00 |
| 2 | C1-P2-C4-O5 -64°; P2-C4-O5-H21 -180°; P2-C4-C6-C7 -179°; C4-C6-C7-C8 -94° | 0.47 |
| 3 | C1-P2-C4-O5 -68°; P2-C4-O5-H21 -55°; P2-C4-C6-C7 -174°; C4-C6-C7-C8 -96° | 0.96 |
| 4 | C1-P2-C4-O5 -174°; P2-C4-O5-H21 52°; P2-C4-C6-C7 -168°; C4-C6-C7-C8 -96° | 1.11 |
| 5 | C1-P2-C4-O5 45°; P2-C4-O5-H21 171°; P2-C4-C6-C7 -76°; C4-C6-C7-C8 100° | 1.38 |

CP(C)[C@H](O)c1ccccc1

| conformer | shape | energy above the lowest (kcal/mol) |
| --- | --- | --- |
| 1 | C1-P2-C4-O5 54°; P2-C4-O5-H19 -178°; P2-C4-C6-C7 -80° | 0.00 |
| 2 | C1-P2-C4-O5 -179°; P2-C4-O5-H19 44°; P2-C4-C6-C7 -88° | 0.13 |
| 3 | C1-P2-C4-O5 -74°; P2-C4-O5-H19 -55°; P2-C4-C6-C7 -114° | 0.73 |
| 4 | C1-P2-C4-O5 74°; P2-C4-O5-H19 -180°; P2-C4-C6-C7 87° | 0.96 |

CP(C)[C@H](OB(O)c1ccc2ccccc2c1)c1ccccn1

| conformer | shape | energy above the lowest (kcal/mol) |
| --- | --- | --- |
| 1 | C1-P2-C4-O5 -48°; P2-C4-O5-B6 172°; C4-O5-B6-O7 -6°; O5-B6-O7-H31 11°; O5-B6-C8-C9 -4° | 0.00 |
| 2 | C1-P2-C4-O5 39°; P2-C4-O5-B6 135°; C4-O5-B6-O7 0°; O5-B6-O7-H31 178°; O5-B6-C8-C9 -12° | 0.06 |
| 3 | C1-P2-C4-O5 69°; P2-C4-O5-B6 126°; C4-O5-B6-O7 -1°; O5-B6-O7-H31 177°; O5-B6-C8-C9 -14° | 1.30 |
| 4 | C1-P2-C4-O5 -68°; P2-C4-O5-B6 180°; C4-O5-B6-O7 -1°; O5-B6-O7-H31 7°; O5-B6-C8-C9 -2° | 2.22 |
| 5 | C1-P2-C4-O5 -176°; P2-C4-O5-B6 130°; C4-O5-B6-O7 -1°; O5-B6-O7-H31 -1°; O5-B6-C8-C9 -1° | 3.98 |

CP(C)[C@H](OC(=O)c1nn[nH]n1)[C@@H](CO)NO

| conformer | shape | energy above the lowest (kcal/mol) |
| --- | --- | --- |
| 1 | C1-P2-C4-O5 -49°; P2-C4-O5-C6 138°; C4-O5-C6-O7 6°; O5-C6-C8-N9 -174°; P2-C4-C13-C14 179°; hydrogen bond O15-H···O7 2.03 Å | 0.00 |
| 2 | C1-P2-C4-O5 -62°; P2-C4-O5-C6 108°; C4-O5-C6-O7 -8°; O5-C6-C8-N9 -10°; P2-C4-C13-C14 77° | 0.38 |
| 3 | C1-P2-C4-O5 -65°; P2-C4-O5-C6 107°; C4-O5-C6-O7 -6°; O5-C6-C8-N9 173°; P2-C4-C13-C14 73° | 0.97 |
| 4 | C1-P2-C4-O5 -66°; P2-C4-O5-C6 134°; C4-O5-C6-O7 7°; O5-C6-C8-N9 14°; P2-C4-C13-C14 60°; hydrogen bond O17-H···O7 1.97 Å | 1.24 |
| 5 | C1-P2-C4-O5 35°; P2-C4-O5-C6 153°; C4-O5-C6-O7 2°; O5-C6-C8-N9 10°; P2-C4-C13-C14 -81° | 2.41 |